Computed heats of reaction (gas phase, 298.15 K, from a machine-learned potential, ±0.8 kcal/mol)

reaction	type	reaction enthalpy (kcal/mol)
CCO + CN=CCCc1ccccc1 = OCCN=CCCc1ccccc1 + C	reverse of the exchange of groups with methane	-7.1
OCCN=CCCc1ccccc1Cl + Cl = OCCN=CCCc1ccccc1 + ClCl	reverse of the chlorination of the aromatic ring	29.4
O=CCN=CCCc1ccccc1 + [H][H] = OCCN=CCCc1ccccc1	reverse of the loss of hydrogen from the alcohol	-21.3
OCCN=CCC(Cl)c1ccccc1 + Cl = OCCN=CCCc1ccccc1 + ClCl	reverse of the chlorination of a saturated carbon	29.3